**Computed bond dissociation enthalpies (isolated molecules, 298.15 K, from a machine-learned potential, ±0.7 kcal/mol)**

O=C(COc1ccccc1)C(=O)COC(F)(F)F:

bond,radicals formed,bond dissociation enthalpy (kcal/mol)
C-C,O=[C]C(=O)COC(F)(F)F + [CH2]Oc1ccccc1,77.4
C-O,[CH2]C(=O)C(=O)COC(F)(F)F + [O]c1ccccc1 (phenoxy radical),55.3
C-O,[O]CC(=O)C(=O)COC(F)(F)F + [c]1ccccc1 (phenyl radical),102.5
C-C,O=[C]COc1ccccc1 + O=[C]COC(F)(F)F,72.4
C-C,O=[C]C(=O)COc1ccccc1 + [CH2]OC(F)(F)F,77.6
C-O,[CH2]C(=O)C(=O)COc1ccccc1 + [O]C(F)(F)F,86.1
C-O,[O]CC(=O)C(=O)COc1ccccc1 + F[C](F)F,104.4
C-F,O=C(CO[C](F)F)C(=O)COc1ccccc1 + [F] (fluorine atom),128.0
C-H,O=C([CH]Oc1ccccc1)C(=O)COC(F)(F)F + [H] (hydrogen atom),81.7
C-H,O=C(COc1[c]cccc1)C(=O)COC(F)(F)F + [H] (hydrogen atom),111.9
C-H,O=C(COc1c[c]ccc1)C(=O)COC(F)(F)F + [H] (hydrogen atom),112.8
C-H,O=C(COc1cc[c]cc1)C(=O)COC(F)(F)F + [H] (hydrogen atom),113.8
C-H,O=C([CH]OC(F)(F)F)C(=O)COc1ccccc1 + [H] (hydrogen atom),87.5

O=C(COc1ccccc1)C(=O)Cc1cccs1:

bond,radicals formed,bond dissociation enthalpy (kcal/mol)
C-C,O=[C]C(=O)Cc1cccs1 + [CH2]Oc1ccccc1,79.6
C-O,[CH2]C(=O)C(=O)Cc1cccs1 + [O]c1ccccc1 (phenoxy radical),57.7
C-O,[O]CC(=O)C(=O)Cc1cccs1 + [c]1ccccc1 (phenyl radical),103.4
C-C,O=[C]COc1ccccc1 + O=[C]Cc1cccs1,75.1
C-C,O=[C]C(=O)COc1ccccc1 + [CH2]c1cccs1,68.5
C-C,[CH2]C(=O)C(=O)COc1ccccc1 + [c]1cccs1,101.7
C-H,O=C([CH]Oc1ccccc1)C(=O)Cc1cccs1 + [H] (hydrogen atom),85.1
C-H,O=C(COc1[c]cccc1)C(=O)Cc1cccs1 + [H] (hydrogen atom),114.1
C-H,O=C(COc1c[c]ccc1)C(=O)Cc1cccs1 + [H] (hydrogen atom),112.7
C-H,O=C(COc1cc[c]cc1)C(=O)Cc1cccs1 + [H] (hydrogen atom),113.7
C-H,O=C([CH]c1cccs1)C(=O)COc1ccccc1 + [H] (hydrogen atom),77.4
C-H,O=C(COc1ccccc1)C(=O)Cc1[c]ccs1 + [H] (hydrogen atom),116.0
C-H,O=C(COc1ccccc1)C(=O)Cc1c[c]cs1 + [H] (hydrogen atom),115.8
C-H,O=C(COc1ccccc1)C(=O)Cc1cc[c]s1 + [H] (hydrogen atom),117.8

O=C(CS)C(=O)Cc1ccc(F)cc1:

bond,radicals formed,bond dissociation enthalpy (kcal/mol)
C-C,O=[C]C(=O)Cc1ccc(F)cc1 + [CH2]S,77.2
C-S,[CH2]C(=O)C(=O)Cc1ccc(F)cc1 + [SH] (sulfanyl radical),67.1
C-C,O=[C]CS + O=[C]Cc1ccc(F)cc1,75.0
C-C,O=[C]C(=O)CS + [CH2]c1ccc(F)cc1,73.5
C-C,[CH2]C(=O)C(=O)CS + Fc1cc[c]cc1,96.7
C-F,O=C(CS)C(=O)Cc1cc[c]cc1 + [F] (fluorine atom),126.6
C-H,O=C([CH]S)C(=O)Cc1ccc(F)cc1 + [H] (hydrogen atom),79.5
S-H,O=C(C[S])C(=O)Cc1ccc(F)cc1 + [H] (hydrogen atom),87.5
C-H,O=C([CH]c1ccc(F)cc1)C(=O)CS + [H] (hydrogen atom),81.9
C-H,O=C(CS)C(=O)Cc1[c]cc(F)cc1 + [H] (hydrogen atom),113.3
C-H,O=C(CS)C(=O)Cc1c[c]c(F)cc1 + [H] (hydrogen atom),115.3